Enthalpies of homolysis, calculated (isolated molecules, 298.15 K, ±0.02 eV)

**Cc1c(NN)nc(C(N)=O)c(F)c1C(=O)O**

bond: radicals formed | enthalpy of homolysis (eV)
N-N: Cc1c([NH])nc(C(N)=O)c(F)c1C(=O)O + [NH2] (amino radical) | 2.530
N-H: Cc1c([N]N)nc(C(N)=O)c(F)c1C(=O)O + [H] (hydrogen atom) | 3.245
N-H: Cc1c(N[NH])nc(C(N)=O)c(F)c1C(=O)O + [H] (hydrogen atom) | 3.547
C-N: Cc1[c]nc(C(N)=O)c(F)c1C(=O)O + [NH]N | 3.698
C-H: [CH2]c1c(NN)nc(C(N)=O)c(F)c1C(=O)O + [H] (hydrogen atom) | 3.834
C-C: Cc1c(NN)n[c]c(F)c1C(=O)O + N[C]=O | 4.174
C-N: Cc1c(NN)nc([C]=O)c(F)c1C(=O)O + [NH2] (amino radical) | 4.395
C-C: Cc1[c]c(F)c(C(N)=O)nc1NN + O=[C]O | 4.412
C-C: [CH3] (methyl radical) + NNc1[c]c(C(=O)O)c(F)c(C(N)=O)n1 | 4.588
C-O: Cc1c(NN)nc(C(N)=O)c(F)c1[C]=O + [OH] (hydroxyl radical) | 4.678
O-H: Cc1c(NN)nc(C(N)=O)c(F)c1C([O])=O + [H] (hydrogen atom) | 4.775
N-H: Cc1c(NN)nc(C([NH])=O)c(F)c1C(=O)O + [H] (hydrogen atom) | 4.974
C-F: Cc1c(C(=O)O)[c]c(C(N)=O)nc1NN + [F] (fluorine atom) | 5.240

**O=C(NC1CNCCCNC1)NC1CCOC1**

C-N: [NH]C(=O)NC1CNCCCNC1 + [CH]1CCOC1 | 3.901
C-N: [NH]C(=O)NC1CCOC1 + [CH]1CNCCCNC1 | 3.910
C-H: O=C(N[C]1CNCCCNC1)NC1CCOC1 + [H] (hydrogen atom) | 3.944
N-H: O=C(NC1C[N]CCCNC1)NC1CCOC1 + [H] (hydrogen atom) | 3.976
C-H: O=C(NC1CN[CH]CCNC1)NC1CCOC1 + [H] (hydrogen atom) | 3.977
C-H: O=C(N[C]1CCOC1)NC1CNCCCNC1 + [H] (hydrogen atom) | 4.054
C-H: O=C(NC1[CH]NCCCNC1)NC1CCOC1 + [H] (hydrogen atom) | 4.056
C-N: O=[C]NC1CNCCCNC1 + [NH]C1CCOC1 | 4.057
C-H: O=C(NC1CNCCCNC1)NC1C[CH]OC1 + [H] (hydrogen atom) | 4.077
C-H: O=C(NC1[CH]OCC1)NC1CNCCCNC1 + [H] (hydrogen atom) | 4.098
C-N: O=[C]NC1CCOC1 + [NH]C1CNCCCNC1 | 4.139
C-H: O=C(NC1CNC[CH]CNC1)NC1CCOC1 + [H] (hydrogen atom) | 4.211
C-H: O=C(NC1[CH]COC1)NC1CNCCCNC1 + [H] (hydrogen atom) | 4.273
N-H: O=C([N]C1CCOC1)NC1CNCCCNC1 + [H] (hydrogen atom) | 4.390
N-H: O=C([N]C1CNCCCNC1)NC1CCOC1 + [H] (hydrogen atom) | 4.461

**O=C1C=CC(=O)C(F)=C1**

C-H: O=C1C=[C]C(=O)C(F)=C1 + [H] (hydrogen atom) | 4.934
C-H: O=C1[C]=CC(=O)C(F)=C1 + [H] (hydrogen atom) | 4.934
C-H: O=C1[C]=C(F)C(=O)C=C1 + [H] (hydrogen atom) | 5.039
C-F: O=C1[C]=CC(=O)C=C1 + [F] (fluorine atom) | 5.389

**C=CC(F)N=C=O**

C-N: C=C[CH]F + [N]=C=O | 3.426
C-H: C=C[C](F)N=C=O + [H] (hydrogen atom) | 3.536
C-F: C=C[CH]N=C=O + [F] (fluorine atom) | 4.151
C-C: [CH]=C (vinyl radical) + O=C=N[CH]F | 4.219
C-H: C=[C]C(F)N=C=O + [H] (hydrogen atom) | 4.816
C-H: [CH]=CC(F)N=C=O + [H] (hydrogen atom) | 4.872